## Computed bond lengths and angles of O[C@H](CN[C@H]1CCCC[C@H]2SCC[C@@H]21)COC1CCCCC1 (isolated molecules, atoms numbered as in the SMILES, hydrogens last)

bond,length (Å)
O1-C2,1.410
C2-C3,1.531
C3-N4,1.455
N4-C5,1.460
C5-C6,1.531
C6-C7,1.528
C7-C8,1.541
C8-C9,1.526
C9-C10,1.548
C10-S11,1.833
S11-C12,1.825
C12-C13,1.523
C13-C14,1.523
C2-C15,1.519
C15-O16,1.413
O16-C17,1.424
C17-C18,1.520
C18-C19,1.526
C19-C20,1.526
C20-C21,1.526
C21-C22,1.525
C14-C5,1.530
C22-C17,1.526
C14-C10,1.529

angle,value (degrees)
O1-C2-C3,109.9
O1-C2-C15,111.7
C3-C2-C15,112.6
C2-C3-N4,109.5
C3-N4-C5,115.7
N4-C5-C6,114.6
N4-C5-C14,107.3
C6-C5-C14,112.7
C5-C6-C7,115.6
C6-C7-C8,115.3
C7-C8-C9,113.7
C8-C9-C10,114.3
C9-C10-S11,110.4
C9-C10-C14,117.0